Electron affinities of radicals (calculated, isolated molecules, 298.15 K, ±2 kJ/mol)

{"radical": "[CH2]C(=O)OC=CC=COC", "anion": "[CH2-]C(=O)OC=CC=COC", "electron_affinity_kj_per_mol": 212}